One bond to hydrogen stretched or pressed: computed positions (Å) and forces (eV/Å, ±0.009); atoms in the order of the SMILES, hydrogens last

| molecule | bond | relaxed length (Å) | length (Å) | force on H, away from its neighbour (eV/Å) | energy above the relaxed shape (eV) |
| --- | --- | --- | --- | --- | --- |
| FC(F)[C@H]1CSCS1 | C4–H10 | 1.090 | 1.308 | -3.897 | 0.522 |

FC(F)[C@H]1CSCS1:

| atom | x (Å) | y (Å) | z (Å) | Fx (eV/Å) | Fy (eV/Å) | Fz (eV/Å) |
| --- | --- | --- | --- | --- | --- | --- |
| F1 | 2.169 | 1.141 | 1.084 | -0.028 | -0.042 | 0.030 |
| C2 | 0.899 | 0.714 | 1.344 | 0.011 | 0.351 | -0.108 |
| F3 | 0.392 | 1.547 | 2.284 | 0.024 | -0.040 | 0.032 |
| C4 | 0.073 | 0.810 | 0.079 | -0.192 | 3.209 | -0.991 |
| C5 | 0.642 | -0.042 | -1.048 | 0.018 | 0.201 | -0.041 |
| S6 | 0.159 | -1.754 | -0.754 | -0.015 | 0.014 | 0.035 |
| C7 | -1.561 | -1.299 | -0.503 | 0.001 | -0.009 | -0.024 |
| S8 | -1.631 | 0.274 | 0.412 | 0.045 | 0.096 | -0.010 |
| H9 | 0.950 | -0.293 | 1.753 | -0.021 | -0.025 | -0.025 |
| H10 | 0.043 | 2.070 | -0.272 | 0.162 | -3.739 | 1.091 |
| H11 | 0.246 | 0.295 | -2.004 | 0.006 | -0.019 | -0.001 |
| H12 | 1.729 | 0.012 | -1.073 | -0.018 | -0.001 | 0.003 |
| H13 | -2.075 | -1.192 | -1.455 | 0.007 | 0.002 | -0.003 |
| H14 | -2.041 | -2.071 | 0.091 | 0.000 | 0.001 | 0.011 |